# Bracelet cut from zinc oxide, Zn19O19, heated, 1.5 ps at each temperature, computed

temperature (K),bonds left from before heating,pieces,outcome
300,98%,1,bends but holds
700,98%,1,bends but holds
1100,94%,1,bends but holds
1600,96%,1,bends but holds
2200,84%,2,loses a piece

Pieces at the end of 2200 K: Zn19O17 and O2

# Bridge cut from silicon, H36Si24, heated, 1.5 ps at each temperature

temperature (K)  bonds left from before heating  pieces  outcome
300              100%                            1       holds its shape
700              100%                            1       holds its shape
1100             100%                            1       holds its shape
1600             100%                            1       holds its shape
2200             100%                            1       bends but holds

# Spiral cut from potassium bromide, K19Br19

Root-mean-square spreads of the atoms along three axes (Å): as cut 5.4 × 4.7 × 4.4, relaxed 3.8 × 2.9 × 2.5

Energy released: 19.1 eV, ±2%

# Stick-man cut from gold, Au36

Root-mean-square spreads of the atoms along three axes (Å): as cut 6.5 × 2.7 × 1.0, relaxed 3.8 × 2.1 × 1.6

Energy released: 21.0 eV, error not measured